# Computed bond dissociation enthalpies (gas phase, 298.15 K, some bonds left out, from a machine-learned potential, ±0.02 eV)

## OB(O)c1nnco1

{"bond": "B-O", "radicals_formed": "hydroxyl radical ([OH]) + O[B]c1nnco1", "bond_dissociation_enthalpy_ev": 6.611}
{"bond": "C-B", "radicals_formed": "O[B]O + [c]1nnco1", "bond_dissociation_enthalpy_ev": 5.655}
{"bond": "O-H", "radicals_formed": "[O]B(O)c1nnco1 + hydrogen atom ([H])", "bond_dissociation_enthalpy_ev": 5.160}
{"bond": "C-H", "radicals_formed": "OB(O)c1nn[c]o1 + hydrogen atom ([H])", "bond_dissociation_enthalpy_ev": 5.256}

## CC(=O)NC1CCN(C2CC2)C(=O)C1

{"bond": "C-C", "radicals_formed": "methyl radical ([CH3]) + O=[C]NC1CCN(C2CC2)C(=O)C1", "bond_dissociation_enthalpy_ev": 3.841}
{"bond": "C-N", "radicals_formed": "acetyl radical (C[C]=O) + [NH]C1CCN(C2CC2)C(=O)C1", "bond_dissociation_enthalpy_ev": 4.196}
{"bond": "C-N", "radicals_formed": "CC([NH])=O + O=C1C[CH]CCN1C1CC1", "bond_dissociation_enthalpy_ev": 4.167}
{"bond": "C-N", "radicals_formed": "CC(=O)NC1CC[N]C(=O)C1 + [CH]1CC1", "bond_dissociation_enthalpy_ev": 4.350}
{"bond": "C-H", "radicals_formed": "[CH2]C(=O)NC1CCN(C2CC2)C(=O)C1 + hydrogen atom ([H])", "bond_dissociation_enthalpy_ev": 4.267}
{"bond": "N-H", "radicals_formed": "CC(=O)[N]C1CCN(C2CC2)C(=O)C1 + hydrogen atom ([H])", "bond_dissociation_enthalpy_ev": 4.666}
{"bond": "C-H", "radicals_formed": "CC(=O)N[C]1CCN(C2CC2)C(=O)C1 + hydrogen atom ([H])", "bond_dissociation_enthalpy_ev": 4.112}
{"bond": "C-H", "radicals_formed": "CC(=O)NC1[CH]CN(C2CC2)C(=O)C1 + hydrogen atom ([H])", "bond_dissociation_enthalpy_ev": 4.401}
{"bond": "C-H", "radicals_formed": "CC(=O)NC1C[CH]N(C2CC2)C(=O)C1 + hydrogen atom ([H])", "bond_dissociation_enthalpy_ev": 3.985}
{"bond": "C-H", "radicals_formed": "CC(=O)NC1CCN([C]2CC2)C(=O)C1 + hydrogen atom ([H])", "bond_dissociation_enthalpy_ev": 4.426}
{"bond": "C-H", "radicals_formed": "CC(=O)NC1CCN(C2[CH]C2)C(=O)C1 + hydrogen atom ([H])", "bond_dissociation_enthalpy_ev": 4.733}
{"bond": "C-H", "radicals_formed": "CC(=O)NC1[CH]C(=O)N(C2CC2)CC1 + hydrogen atom ([H])", "bond_dissociation_enthalpy_ev": 4.092}

## CC#CCC(O)S(C)(=O)=O

{"bond": "C-C", "radicals_formed": "methyl radical ([CH3]) + [C]#CCC(O)S(C)(=O)=O", "bond_dissociation_enthalpy_ev": 5.480}
{"bond": "C-C", "radicals_formed": "[C]#CC + [CH2]C(O)S(C)(=O)=O", "bond_dissociation_enthalpy_ev": 5.320}
{"bond": "C-C", "radicals_formed": "[CH2]C#CC + CS(=O)(=O)[CH]O", "bond_dissociation_enthalpy_ev": 3.186}
{"bond": "C-O", "radicals_formed": "CC#CC[CH]S(C)(=O)=O + hydroxyl radical ([OH])", "bond_dissociation_enthalpy_ev": 4.225}
{"bond": "C-S", "radicals_formed": "CC#CC[CH]O + C[S](=O)=O", "bond_dissociation_enthalpy_ev": 2.936}
{"bond": "C-S", "radicals_formed": "CC#CCC(O)[S](=O)=O + methyl radical ([CH3])", "bond_dissociation_enthalpy_ev": 3.053}
{"bond": "C-H", "radicals_formed": "[CH2]C#CCC(O)S(C)(=O)=O + hydrogen atom ([H])", "bond_dissociation_enthalpy_ev": 3.962}
{"bond": "C-H", "radicals_formed": "CC#C[CH]C(O)S(C)(=O)=O + hydrogen atom ([H])", "bond_dissociation_enthalpy_ev": 3.820}
{"bond": "C-H", "radicals_formed": "CC#CC[C](O)S(C)(=O)=O + hydrogen atom ([H])", "bond_dissociation_enthalpy_ev": 4.004}
{"bond": "C-H", "radicals_formed": "[CH2]S(=O)(=O)C(O)CC#CC + hydrogen atom ([H])", "bond_dissociation_enthalpy_ev": 4.544}

## C=CCC=NCC=O

{"bond": "C-C", "radicals_formed": "vinyl radical ([CH]=C) + [CH2]C=NCC=O", "bond_dissociation_enthalpy_ev": 3.861}
{"bond": "C-C", "radicals_formed": "allyl radical ([CH2]C=C) + [CH]=NCC=O", "bond_dissociation_enthalpy_ev": 3.305}
{"bond": "C-N", "radicals_formed": "C=CCC=[N] + [CH2]C=O", "bond_dissociation_enthalpy_ev": 2.906}
{"bond": "C-C", "radicals_formed": "[CH2]N=CCC=C + formyl radical ([CH]=O)", "bond_dissociation_enthalpy_ev": 3.069}
{"bond": "C-H", "radicals_formed": "[CH]=CCC=NCC=O + hydrogen atom ([H])", "bond_dissociation_enthalpy_ev": 4.827}
{"bond": "C-H", "radicals_formed": "C=[C]CC=NCC=O + hydrogen atom ([H])", "bond_dissociation_enthalpy_ev": 4.716}
{"bond": "C-H", "radicals_formed": "C=C[CH]C=NCC=O + hydrogen atom ([H])", "bond_dissociation_enthalpy_ev": 3.402}
{"bond": "C-H", "radicals_formed": "C=CC[C]=NCC=O + hydrogen atom ([H])", "bond_dissociation_enthalpy_ev": 4.260}
{"bond": "C-H", "radicals_formed": "C=CCC=N[CH]C=O + hydrogen atom ([H])", "bond_dissociation_enthalpy_ev": 3.491}
{"bond": "C-H", "radicals_formed": "C=CCC=NC[C]=O + hydrogen atom ([H])", "bond_dissociation_enthalpy_ev": 3.894}

## COc1ccc(COP(C)(=O)OC)cc1

{"bond": "C-O", "radicals_formed": "methyl radical ([CH3]) + COP(C)(=O)OCc1ccc([O])cc1", "bond_dissociation_enthalpy_ev": 2.834}
{"bond": "C-O", "radicals_formed": "methoxy radical (C[O]) + COP(C)(=O)OCc1cc[c]cc1", "bond_dissociation_enthalpy_ev": 4.423}
{"bond": "C-C", "radicals_formed": "COc1cc[c]cc1 + [CH2]OP(C)(=O)OC", "bond_dissociation_enthalpy_ev": 4.532}
{"bond": "C-O", "radicals_formed": "[CH2]c1ccc(OC)cc1 + COP(C)([O])=O", "bond_dissociation_enthalpy_ev": 3.502}
{"bond": "O-P", "radicals_formed": "COc1ccc(C[O])cc1 + CO[P](C)=O", "bond_dissociation_enthalpy_ev": 4.866}
{"bond": "C-P", "radicals_formed": "COc1ccc(CO[P](=O)OC)cc1 + methyl radical ([CH3])", "bond_dissociation_enthalpy_ev": 4.109}
{"bond": "O-P", "radicals_formed": "COc1ccc(CO[P](C)=O)cc1 + methoxy radical (C[O])", "bond_dissociation_enthalpy_ev": 4.810}
{"bond": "C-O", "radicals_formed": "COc1ccc(COP(C)([O])=O)cc1 + methyl radical ([CH3])", "bond_dissociation_enthalpy_ev": 3.952}
{"bond": "C-H", "radicals_formed": "[CH2]Oc1ccc(COP(C)(=O)OC)cc1 + hydrogen atom ([H])", "bond_dissociation_enthalpy_ev": 4.241}
{"bond": "C-H", "radicals_formed": "COc1[c]cc(COP(C)(=O)OC)cc1 + hydrogen atom ([H])", "bond_dissociation_enthalpy_ev": 4.891}
{"bond": "C-H", "radicals_formed": "COc1c[c]c(COP(C)(=O)OC)cc1 + hydrogen atom ([H])", "bond_dissociation_enthalpy_ev": 4.895}
{"bond": "C-H", "radicals_formed": "COc1ccc([CH]OP(C)(=O)OC)cc1 + hydrogen atom ([H])", "bond_dissociation_enthalpy_ev": 3.791}
{"bond": "C-H", "radicals_formed": "[CH2]P(=O)(OC)OCc1ccc(OC)cc1 + hydrogen atom ([H])", "bond_dissociation_enthalpy_ev": 4.498}
{"bond": "C-H", "radicals_formed": "[CH2]OP(C)(=O)OCc1ccc(OC)cc1 + hydrogen atom ([H])", "bond_dissociation_enthalpy_ev": 4.332}

## CSc1nc(C(=O)O)c[nH]1

{"bond": "C-S", "radicals_formed": "methyl radical ([CH3]) + O=C(O)c1c[nH]c([S])n1", "bond_dissociation_enthalpy_ev": 2.858}
{"bond": "C-S", "radicals_formed": "C[S] + O=C(O)c1c[nH][c]n1", "bond_dissociation_enthalpy_ev": 4.020}
{"bond": "C-C", "radicals_formed": "CSc1n[c]c[nH]1 + O=[C]O", "bond_dissociation_enthalpy_ev": 4.908}
{"bond": "C-O", "radicals_formed": "CSc1nc([C]=O)c[nH]1 + hydroxyl radical ([OH])", "bond_dissociation_enthalpy_ev": 4.780}
{"bond": "C-H", "radicals_formed": "[CH2]Sc1nc(C(=O)O)c[nH]1 + hydrogen atom ([H])", "bond_dissociation_enthalpy_ev": 4.170}
{"bond": "O-H", "radicals_formed": "CSc1nc(C([O])=O)c[nH]1 + hydrogen atom ([H])", "bond_dissociation_enthalpy_ev": 4.804}
{"bond": "C-H", "radicals_formed": "CSc1nc(C(=O)O)[c][nH]1 + hydrogen atom ([H])", "bond_dissociation_enthalpy_ev": 5.312}
{"bond": "N-H", "radicals_formed": "CSC1=NC(C(=O)O)=C[N]1 + hydrogen atom ([H])", "bond_dissociation_enthalpy_ev": 3.865}